Calculated bond lengths and angles (gas phase, atoms numbered as in the SMILES, hydrogens last)

C#C[C@]1(C)CN[C@H](Br)C1

| bond | length (Å) |
| --- | --- |
| C1#C2 | 1.206 |
| C2-C3 | 1.462 |
| C3-C4 | 1.531 |
| C3-C5 | 1.545 |
| C5-N6 | 1.458 |
| N6-C7 | 1.402 |
| C7-Br8 | 2.046 |
| C7-C9 | 1.522 |
| C9-C3 | 1.560 |

| angle | value (degrees) |
| --- | --- |
| C1-C2-C3 | 179.4 |
| C2-C3-C4 | 110.0 |
| C2-C3-C5 | 111.2 |
| C2-C3-C9 | 112.1 |
| C4-C3-C5 | 110.1 |
| C4-C3-C9 | 110.2 |
| C5-C3-C9 | 103.1 |
| C3-C5-N6 | 102.0 |
| C5-N6-C7 | 107.1 |
| N6-C7-Br8 | 112.4 |
| N6-C7-C9 | 104.5 |
| Br8-C7-C9 | 108.9 |
| C7-C9-C3 | 104.7 |

C#C[C@]1(C)CN[C@H]2C[C@H](C)[C@H](Cl)[C@@H]21

| bond | length (Å) |
| --- | --- |
| C1#C2 | 1.206 |
| C2-C3 | 1.466 |
| C3-C4 | 1.525 |
| C3-C5 | 1.561 |
| C5-N6 | 1.485 |
| N6-C7 | 1.465 |
| C7-C8 | 1.527 |
| C8-C9 | 1.564 |
| C9-C10 | 1.517 |
| C9-C11 | 1.556 |
| C11-Cl12 | 1.794 |
| C11-C13 | 1.514 |
| C13-C3 | 1.530 |
| C13-C7 | 1.510 |

| angle | value (degrees) |
| --- | --- |
| C1-C2-C3 | 175.6 |
| C2-C3-C4 | 110.2 |
| C2-C3-C5 | 109.0 |
| C2-C3-C13 | 113.9 |
| C4-C3-C5 | 112.3 |
| C4-C3-C13 | 114.1 |
| C5-C3-C13 | 96.6 |
| C3-C5-N6 | 107.7 |
| C5-N6-C7 | 106.8 |
| N6-C7-C8 | 121.6 |
| N6-C7-C13 | 102.7 |
| C8-C7-C13 | 102.9 |
| C7-C8-C9 | 104.4 |
| C8-C9-C10 | 114.2 |

C#C[C@]1(C)CN[C@H]2C[C@@H](C)[C@@H](Cl)[C@H]21

| bond | length (Å) |
| --- | --- |
| C1#C2 | 1.206 |
| C2-C3 | 1.471 |
| C3-C4 | 1.529 |
| C3-C5 | 1.559 |
| C5-N6 | 1.472 |
| N6-C7 | 1.472 |
| C7-C8 | 1.536 |
| C8-C9 | 1.539 |
| C9-C10 | 1.516 |
| C9-C11 | 1.531 |
| C11-Cl12 | 1.809 |
| C11-C13 | 1.530 |
| C13-C3 | 1.539 |
| C13-C7 | 1.539 |

| angle | value (degrees) |
| --- | --- |
| C1-C2-C3 | 179.9 |
| C2-C3-C4 | 108.6 |
| C2-C3-C5 | 108.8 |
| C2-C3-C13 | 106.9 |
| C4-C3-C5 | 113.5 |
| C4-C3-C13 | 115.7 |
| C5-C3-C13 | 103.0 |
| C3-C5-N6 | 107.9 |
| C5-N6-C7 | 108.5 |
| N6-C7-C8 | 113.4 |
| N6-C7-C13 | 105.4 |
| C8-C7-C13 | 105.8 |
| C7-C8-C9 | 105.6 |
| C8-C9-C10 | 114.9 |

C#C[C@]1(C)N[C@H]2NCC[C@H]21

| bond | length (Å) |
| --- | --- |
| C1#C2 | 1.207 |
| C2-C3 | 1.466 |
| C3-C4 | 1.517 |
| C3-N5 | 1.486 |
| N5-C6 | 1.472 |
| C6-N7 | 1.445 |
| N7-C8 | 1.469 |
| C8-C9 | 1.541 |
| C9-C10 | 1.527 |
| C10-C3 | 1.559 |
| C10-C6 | 1.557 |

| angle | value (degrees) |
| --- | --- |
| C1-C2-C3 | 179.0 |
| C2-C3-C4 | 110.5 |
| C2-C3-N5 | 113.0 |
| C2-C3-C10 | 110.7 |
| C4-C3-N5 | 113.5 |
| C4-C3-C10 | 118.9 |
| N5-C3-C10 | 88.6 |
| C3-N5-C6 | 92.6 |
| N5-C6-N7 | 111.8 |
| N5-C6-C10 | 89.2 |
| N7-C6-C10 | 109.7 |
| C6-N7-C8 | 104.5 |
| N7-C8-C9 | 106.3 |
| C8-C9-C10 | 104.5 |